## Enthalpies of isomers (computed, gas phase, 298.15 K, from a machine-learned potential, ±0.4 kcal/mol)

### C9H16N2S

isomer: relative enthalpy (kcal/mol)
C1CS[C@H](C[C@]23C[C@H]2NCN3)C1: 29.8
C1CC[C@]23NCN[C@H]2CS[C@@H]3C1: 0.0

### C11H13BrFNO5S

Cc1ccc(O)c(S(=O)(=O)N[C@H]2CO[C@@](O)(F)[C@@H]2Br)c1: 0.6
Cc1ccc(O)c(S(=O)(=O)N[C@H]2CO[C@](O)(F)[C@H]2Br)c1: 0.0
Cc1ccc(O)c(S(=O)(=O)N[C@H]2CO[C@@](O)(F)[C@H]2Br)c1: 0.8
Cc1ccc(O)c(S(=O)(=O)N[C@H]2CO[C@](O)(F)[C@@H]2Br)c1: 1.8